# Binding of pairs of molecules (computed, isolated molecules, best geometry found, against the relaxed molecules far apart, ±0.1 kcal/mol)

pair                                        energy gained on contact (kcal/mol)  closest contact
CC#CC#CC with CNC(C)=O (N-methylacetamide)  6.4                                  H···O 2.42 Å